Calculated geometry (isolated molecules, Å, at the energy minimum)

20
C10H9Br
H 0.135 -2.173 -0.491
H 2.287 -3.060 -4.021
C -0.279 0.482 0.017
Br 1.101 2.891 3.096
C 0.901 -1.526 -0.921
C 0.294 -0.147 -1.222
H -1.710 2.028 3.282
C 0.526 1.270 0.839
H -2.236 -0.352 -0.248
H -3.148 0.625 1.829
H 1.684 -1.422 -0.169
H -0.484 -0.261 -1.977
C 1.453 -2.150 -2.120
C -1.319 1.592 2.376
C -0.001 1.814 2.002
C -1.603 0.255 0.386
C -2.118 0.804 1.554
C 1.895 -2.630 -3.134
H 1.555 1.467 0.569
H 1.067 0.493 -1.647
SMILES: C#CCCc1cccc(Br)c1

23
C11H10O2
C -0.508 -1.779 2.037
H 0.418 -1.293 2.349
H 3.628 2.818 -2.022
C -1.644 -0.963 2.458
H -1.412 -2.475 0.210
C 2.606 1.447 -1.294
O 3.585 0.872 -0.887
C 1.212 0.976 -1.117
H 0.331 -2.701 0.292
H 0.285 2.633 -2.117
C -1.355 0.007 -0.730
H 1.879 -0.770 -0.090
C 1.012 -0.229 -0.447
C 0.123 1.702 -1.597
C -0.478 -2.005 0.517
C -0.271 -0.727 -0.247
O 2.687 2.612 -1.971
H -2.358 -0.367 -0.574
H -3.422 0.302 3.073
C -1.161 1.210 -1.400
H -0.554 -2.743 2.546
C -2.593 -0.292 2.778
H -2.012 1.765 -1.768
SMILES: C#CCCc1cccc(C(=O)O)c1

23
C11H12
H -0.058 2.048 -1.502
H 1.888 -3.287 -0.056
H -1.479 -3.000 1.419
H -1.229 -3.865 -0.093
C -0.721 -3.335 0.713
H -1.569 -0.797 0.277
H -0.738 1.785 1.461
C 0.170 0.151 -0.537
C 0.069 -2.176 0.174
C 1.505 -0.027 -0.897
C 1.406 -2.328 -0.190
C -0.312 2.327 0.616
C -0.945 3.639 0.507
C -0.530 -0.930 -0.004
C -0.487 1.497 -0.664
H -1.552 1.380 -0.865
H 3.154 -1.393 -1.007
C 2.119 -1.261 -0.724
C -1.481 4.711 0.374
H 2.062 0.802 -1.316
H -0.072 -4.048 1.220
H 0.752 2.451 0.825
H -1.950 5.657 0.268
SMILES: C#CCCc1cccc(C)c1

24
C12H12
H 0.074 1.062 -2.558
C -2.473 -1.887 1.108
H -2.912 -1.823 -1.511
C -2.110 -1.157 -1.221
C -2.311 -1.869 2.434
C -0.047 0.564 -0.471
H 2.427 -0.186 0.413
H 2.572 0.378 -1.239
H -1.600 -1.218 2.922
C 1.102 1.448 -0.073
C -1.458 -0.394 -2.182
H -1.754 -0.466 -3.219
C -0.709 -0.204 0.479
C -1.748 -1.071 0.125
H -2.900 -2.515 3.067
H 0.983 1.778 0.959
H -0.408 -0.122 1.516
C -0.431 0.463 -1.811
C 2.443 0.711 -0.208
H -3.212 -2.560 0.688
H 5.287 2.901 0.796
H 1.126 2.341 -0.698
C 3.574 1.552 0.178
C 4.481 2.274 0.507
SMILES: C#CCCc1cccc(C=C)c1

20
C10H9F
H 0.480 2.124 0.357
C -1.202 2.767 1.427
H -1.656 0.101 1.165
C -1.737 3.509 2.211
C 2.060 -1.657 -0.736
F -0.726 -2.566 -2.830
C -0.560 1.832 0.506
H -0.131 0.343 1.999
H 1.996 -0.359 0.970
H 3.119 -1.851 -0.644
H -1.728 -0.988 -1.069
C 1.340 -2.259 -1.762
C -0.614 0.387 1.023
H -1.046 1.888 -0.469
H -2.209 4.172 2.893
C -0.013 -1.990 -1.848
C 1.427 -0.816 0.171
C 0.060 -0.559 0.071
H 1.804 -2.921 -2.478
C -0.666 -1.157 -0.958
SMILES: C#CCCc1cccc(F)c1

28
C12H15N
H -2.107 -2.108 1.476
C -1.940 1.978 1.384
N -1.896 0.564 1.693
C -1.378 -1.652 0.825
C -3.093 0.021 2.302
C 2.912 0.144 -1.066
H -0.801 -3.532 -0.000
C 4.792 1.204 -2.632
C 3.956 0.724 -1.909
C 0.312 -1.926 -0.883
H -2.352 2.181 0.389
H 2.799 0.743 -0.161
H -0.073 1.336 -0.111
C 0.509 -0.548 -0.906
H -2.557 2.477 2.125
H 5.536 1.624 -3.262
C -0.632 -2.464 -0.018
C -1.186 -0.260 0.827
H -3.837 -0.299 1.563
H -3.536 0.783 2.936
H 0.883 -2.567 -1.542
H 1.264 1.060 -2.105
H -0.944 2.415 1.439
H 1.684 -0.540 -2.695
C -0.239 0.270 -0.063
H 3.214 -0.854 -0.747
H -2.850 -0.830 2.934
C 1.561 0.058 -1.792
SMILES: C#CCCc1cccc(N(C)C)c1